Conformers (calculated, gas phase, atoms numbered as in the SMILES, hydrogens last, from a machine-learned potential, ±0.1 kcal/mol)

**CC(=O)OCC(=O)Nc1cccc(C)c1**

conformer: shape | relative energy (kcal/mol)
1: C1-C2-O4-C5 -175°; C2-O4-C5-C6 -89°; O4-C5-C6-O7 -112°; C5-C6-N8-C9 -178°; C6-N8-C9-C10 -180°; hydrogen bond N8-H···O3 2.00 Å | 0.00
2: C1-C2-O4-C5 -174°; C2-O4-C5-C6 -89°; O4-C5-C6-O7 -111°; C5-C6-N8-C9 -178°; C6-N8-C9-C10 -177°; hydrogen bond N8-H···O3 2.00 Å | 0.08
3: C1-C2-O4-C5 -174°; C2-O4-C5-C6 -89°; O4-C5-C6-O7 -111°; C5-C6-N8-C9 -178°; C6-N8-C9-C10 1°; hydrogen bond N8-H···O3 2.00 Å | 0.10
4: C1-C2-O4-C5 -174°; C2-O4-C5-C6 -89°; O4-C5-C6-O7 -112°; C5-C6-N8-C9 -178°; C6-N8-C9-C10 1°; hydrogen bond N8-H···O3 2.00 Å | 0.10
5: C1-C2-O4-C5 179°; C2-O4-C5-C6 177°; O4-C5-C6-O7 179°; C5-C6-N8-C9 -179°; C6-N8-C9-C10 180° | 0.13

**CC(=O)OCC(=O)Nc1cccc(C2CC2)c1**

1: C1-C2-O4-C5 175°; C2-O4-C5-C6 89°; O4-C5-C6-O7 111°; C5-C6-N8-C9 179°; C6-N8-C9-C10 178°; hydrogen bond N8-H···O3 2.00 Å | 0.00
2: C1-C2-O4-C5 -180°; C2-O4-C5-C6 -87°; O4-C5-C6-O7 169°; C5-C6-N8-C9 -179°; C6-N8-C9-C10 -9° | 1.01
3: C1-C2-O4-C5 -175°; C2-O4-C5-C6 -89°; O4-C5-C6-O7 -112°; C5-C6-N8-C9 -178°; C6-N8-C9-C10 1°; hydrogen bond N8-H···O3 2.00 Å | 1.03
4: C1-C2-O4-C5 179°; C2-O4-C5-C6 90°; O4-C5-C6-O7 -171°; C5-C6-N8-C9 180°; C6-N8-C9-C10 8° | 1.07
5: C1-C2-O4-C5 179°; C2-O4-C5-C6 179°; O4-C5-C6-O7 178°; C5-C6-N8-C9 -178°; C6-N8-C9-C10 -2° | 1.16